Relaxed molecules, computed positions (Å). Atoms in the order of the SMILES, hydrogens last

N#CC/N=C/C=C\CCl

atom,x (Å),y (Å),z (Å)
N1,3.990,0.609,-2.006
C2,3.265,-0.082,-1.430
C3,2.354,-0.945,-0.670
N4,0.989,-0.759,-1.134
C5,0.166,-0.290,-0.279
C6,-1.225,-0.081,-0.654
C7,-2.176,0.444,0.132
C8,-1.997,0.932,1.525
Cl9,-3.004,-0.043,2.645
H10,2.482,-0.729,0.396
H11,2.644,-1.980,-0.848
H12,0.485,-0.046,0.738
H13,-1.473,-0.385,-1.663
H14,-3.180,0.531,-0.262
H15,-2.344,1.956,1.627
H16,-0.977,0.866,1.883

C=C(/C=C/CC#N)C(N)=O

atom,x (Å),y (Å),z (Å)
C1,0.840,2.140,0.425
C2,0.730,0.843,0.097
C3,-0.587,0.222,-0.041
C4,-0.827,-1.034,-0.429
C5,-2.199,-1.635,-0.543
C6,-3.275,-0.714,-0.177
N7,-4.106,0.033,0.116
C8,1.966,0.035,-0.174
N9,3.021,0.305,0.643
O10,2.037,-0.780,-1.076
H11,-0.043,2.742,0.589
H12,1.800,2.628,0.499
H13,-1.422,0.868,0.210
H14,-0.009,-1.683,-0.709
H15,-2.274,-2.519,0.093
H16,-2.374,-1.977,-1.565
H17,3.839,-0.266,0.533
H18,2.883,0.790,1.509

FC/C=C\c1ccccc1

atom,x (Å),y (Å),z (Å)
F1,1.736,1.970,1.966
C2,0.341,1.867,1.917
C3,-0.180,2.346,0.604
C4,-0.447,1.561,-0.449
C5,-0.229,0.110,-0.558
C6,-1.156,-0.659,-1.268
C7,-0.992,-2.031,-1.400
C8,0.116,-2.655,-0.838
C9,1.058,-1.897,-0.150
C10,0.891,-0.524,-0.010
H11,-0.045,2.474,2.733
H12,0.089,0.823,2.089
H13,-0.377,3.406,0.516
H14,-0.892,2.027,-1.320
H15,-2.017,-0.173,-1.710
H16,-1.726,-2.609,-1.944
H17,0.251,-3.722,-0.946
H18,1.931,-2.374,0.272
H19,1.646,0.061,0.497

CN(CC=O)C(=O)CP(C)C

atom,x (Å),y (Å),z (Å)
C1,0.220,1.943,0.921
N2,1.050,0.774,0.692
C3,2.385,0.797,1.224
C4,3.325,1.685,0.440
O5,2.995,2.325,-0.524
C6,0.804,-0.137,-0.298
O7,1.614,-1.009,-0.580
C8,-0.537,-0.075,-0.985
P9,-1.871,-0.814,0.076
C10,-3.173,-0.957,-1.210
C11,-1.278,-2.548,0.103
H12,0.445,2.332,1.912
H13,-0.830,1.668,0.911
H14,0.412,2.729,0.188
H15,2.371,1.143,2.262
H16,2.795,-0.213,1.212
H17,4.362,1.716,0.821
H18,-0.440,-0.647,-1.907
H19,-0.821,0.949,-1.228
H20,-3.532,0.035,-1.482
H21,-4.014,-1.519,-0.805
H22,-2.806,-1.464,-2.103
H23,-1.076,-2.921,-0.902
H24,-2.035,-3.173,0.575
H25,-0.362,-2.614,0.687

C=CC/C=C/C=N/CCl

atom,x (Å),y (Å),z (Å)
C1,3.160,0.010,2.474
C2,2.163,-0.590,1.828
C3,1.991,-0.570,0.336
C4,0.727,0.132,-0.057
C5,-0.304,-0.452,-0.678
C6,-1.509,0.283,-1.019
N7,-2.485,-0.279,-1.621
C8,-3.606,0.569,-1.912
Cl9,-5.027,0.036,-0.968
H10,3.237,-0.024,3.551
H11,3.930,0.550,1.937
H12,1.402,-1.120,2.391
H13,1.967,-1.590,-0.052
H14,2.847,-0.064,-0.112
H15,0.655,1.182,0.210
H16,-0.279,-1.499,-0.955
H17,-1.540,1.342,-0.737
H18,-3.442,1.618,-1.658
H19,-3.882,0.468,-2.956

C=C(CO/C=C/CO)C1CCC1

atom,x (Å),y (Å),z (Å)
C1,-0.391,-2.562,0.961
C2,-0.590,-1.342,0.459
C3,0.209,-0.185,0.973
O4,0.899,0.416,-0.120
C5,1.620,1.518,0.174
C6,1.767,2.120,1.360
C7,2.615,3.341,1.490
O8,3.747,3.131,2.330
C9,-1.623,-1.029,-0.574
C10,-2.475,-2.148,-1.210
C11,-2.443,-1.351,-2.532
C12,-1.184,-0.630,-2.010
H13,-0.986,-3.408,0.649
H14,0.371,-2.740,1.708
H15,0.929,-0.511,1.727
H16,-0.451,0.565,1.424
H17,2.100,1.907,-0.715
H18,1.305,1.737,2.259
H19,2.063,4.152,1.961
H20,2.928,3.683,0.498
H21,4.188,2.339,2.017
H22,-2.284,-0.245,-0.190
H23,-1.895,-3.065,-1.306
H24,-3.437,-2.375,-0.759
H25,-2.360,-1.914,-3.459
H26,-3.289,-0.669,-2.603
H27,-1.059,0.427,-2.227
H28,-0.275,-1.163,-2.286

COCOC[SiH3]

atom,x (Å),y (Å),z (Å)
C1,2.317,0.674,0.036
O2,1.236,1.338,0.666
C3,0.450,0.470,1.423
O4,-0.228,-0.481,0.651
C5,-1.203,0.106,-0.210
Si6,-1.966,-1.268,-1.238
H7,2.895,1.435,-0.480
H8,2.949,0.178,0.778
H9,1.965,-0.068,-0.680
H10,1.064,-0.106,2.118
H11,-0.260,1.106,1.958
H12,-0.741,0.856,-0.858
H13,-1.967,0.621,0.385
H14,-2.993,-0.677,-2.119
H15,-2.592,-2.278,-0.365
H16,-0.927,-1.907,-2.065

O=C(C[N+](=O)[O-])C(=O)CC(F)(F)F

atom,x (Å),y (Å),z (Å)
O1,1.484,-1.655,0.303
C2,0.856,-0.720,0.729
C3,0.691,-0.444,2.208
N4,-0.768,-0.428,2.531
O5,-1.097,0.008,3.614
O6,-1.518,-0.889,1.679
C7,0.243,0.323,-0.210
O8,0.032,1.431,0.214
C9,0.004,-0.147,-1.618
C10,-0.472,0.939,-2.548
F11,-1.636,1.455,-2.163
F12,0.413,1.933,-2.641
F13,-0.641,0.440,-3.779
H14,1.135,-1.245,2.791
H15,1.093,0.521,2.500
H16,-0.740,-0.944,-1.596
H17,0.923,-0.579,-2.013